# Computed geometry and vibrations (gas phase, Å, at the energy minimum)

## C/N=C\C=C/C(N)=O, C5H8N2O

16
C/N=C\C=C/C(N)=O
H -2.0332 3.0314 0.6564
H 0.9652 0.0368 -1.5110
H 1.6071 -3.7843 -0.1796
C 1.0518 -2.8942 0.0992
H -0.3678 -1.0803 1.0743
N 1.2924 -1.8646 -0.9047
H -0.0059 -3.1593 0.1565
C -0.4488 2.1021 -0.3032
O 0.3761 2.1863 -1.1936
C 0.7592 -0.7108 -0.7569
H 1.3835 -2.5822 1.0912
C -0.6549 0.9003 0.5524
H -1.2382 3.9568 -0.5653
H -1.3021 1.0336 1.4112
C -0.1167 -0.3146 0.3523
N -1.2677 3.1431 0.0209

Frequencies (harmonic, cm-1): 30, 35, 79, 161, 222, 244, 275, 334, 449, 492, 571, 603, 693, 751, 824, 853, 952, 970, 1010, 1076, 1114, 1119, 1163, 1264, 1316, 1381, 1428, 1462, 1501, 1523, 1628, 1646, 1681, 1759, 3018, 3085, 3136, 3156, 3186, 3199, 3611, 3751
Zero-point energy: 81.1 kcal/mol
Entropy at 298.15 K (vibrations below 60 cm^-1 counted as 60): 395.5 J/(mol K)
Rotational constants (GHz): 6.711, 0.935, 0.827

## C/N=C\C=C\C(N)=O, C5H8N2O

16
C/N=C\C=C\C(N)=O
H 1.2708 -3.1182 2.5994
H -0.5869 2.3931 -3.2925
N 0.7521 -2.2729 2.4505
H -0.6697 0.6980 -2.8076
H 0.4487 -0.2179 -0.9183
H -1.4039 1.7545 0.6651
C -0.0319 -0.4638 1.0887
C -0.8833 1.4122 -0.2275
N -1.0259 2.1206 -1.2794
H 0.2312 -1.8740 3.2062
H -0.5626 -0.0934 1.9589
C -0.0991 0.1876 -0.0781
C 0.7734 -1.7098 1.2134
H 0.7354 1.6780 -2.3674
O 1.3995 -2.1877 0.2867
C -0.3477 1.6935 -2.4980

Frequencies (harmonic, cm-1): 12, 45, 102, 107, 151, 158, 263, 344, 449, 456, 573, 620, 664, 721, 860, 916, 943, 974, 1007, 1082, 1112, 1145, 1165, 1239, 1318, 1377, 1418, 1431, 1496, 1522, 1629, 1663, 1690, 1764, 3026, 3094, 3104, 3141, 3157, 3200, 3615, 3757
Zero-point energy: 80.8 kcal/mol
Entropy at 298.15 K (vibrations below 60 cm^-1 counted as 60): 404.6 J/(mol K)
Rotational constants (GHz): 6.166, 0.862, 0.760

## C/N=C/C=C/[C@H]1CO1, C6H9NO

17
C/N=C/C=C/[C@H]1CO1
C 3.1274 1.6555 0.3487
C 2.2387 0.5568 0.7388
H 0.5542 -1.5263 0.2600
H -3.6545 -0.3935 -0.9175
H -3.9598 -1.9494 -0.1093
H 4.1845 1.4604 0.2232
H 2.6808 -0.4181 0.9087
H 2.7209 2.4798 -0.2243
H 0.3560 1.5438 0.2621
C -1.2927 -0.5120 -0.2449
H -1.7546 0.4776 -0.3496
H -3.4904 -1.9313 -1.7990
N -1.9467 -1.5836 -0.4558
C 0.8184 0.5675 0.3642
C 0.1072 -0.5460 0.1498
C -3.3350 -1.4382 -0.8405
O 2.6457 1.5570 1.6854

Frequencies (harmonic, cm-1): 64, 103, 122, 158, 230, 286, 314, 332, 472, 500, 586, 825, 859, 865, 959, 968, 1000, 1027, 1097, 1129, 1138, 1152, 1163, 1181, 1218, 1254, 1278, 1316, 1373, 1437, 1443, 1488, 1507, 1528, 1682, 1714, 2995, 3005, 3091, 3109, 3113, 3145, 3156, 3178, 3206
Zero-point energy: 88.3 kcal/mol
Entropy at 298.15 K (vibrations below 60 cm^-1 counted as 60): 381.7 J/(mol K)
Rotational constants (GHz): 12.309, 0.645, 0.642

## C/N=C/C=C\[C@H]1CO1, C6H9NO

17
C/N=C/C=C\[C@H]1CO1
H 1.8447 -3.1925 -1.7633
H -1.2450 -1.5973 1.1169
C 0.4943 -1.0912 -0.0386
C -1.5139 2.8559 -0.0071
H 2.5635 -1.6477 -1.2469
C 2.0677 -2.5622 -0.9038
C -0.7201 -0.7523 0.6914
C -0.6348 1.7343 0.3404
H 2.7503 -3.1195 -0.2639
H -2.1188 0.6153 1.4390
H 1.0999 -0.2818 -0.4584
H -1.1907 3.5669 -0.7564
H -2.5839 2.7388 0.1135
H 0.3243 1.6844 -0.1574
N 0.8426 -2.3093 -0.1750
O -0.7700 2.8732 1.2065
C -1.2102 0.4848 0.8631

Frequencies (harmonic, cm-1): 53, 106, 117, 177, 214, 283, 326, 340, 516, 536, 638, 790, 848, 851, 952, 961, 1008, 1030, 1060, 1096, 1137, 1146, 1159, 1171, 1207, 1266, 1283, 1347, 1398, 1442, 1465, 1487, 1508, 1527, 1669, 1709, 2993, 3029, 3092, 3109, 3114, 3162, 3170, 3192, 3206
Zero-point energy: 88.5 kcal/mol
Entropy at 298.15 K (vibrations below 60 cm^-1 counted as 60): 381.9 J/(mol K)
Rotational constants (GHz): 6.705, 0.784, 0.740